# Geometry, calculated (gas phase, Å, at the energy minimum)

## COC(=O)CC(=O)c1cccc(Br)c1, C10H9BrO3

23
COC(=O)CC(=O)c1cccc(Br)c1
C -2.690 -1.479 1.414
O -2.321 -0.362 0.595
C -1.714 0.634 1.249
O -1.494 0.629 2.433
C -1.353 1.752 0.301
C -0.660 1.260 -0.960
O -1.144 1.469 -2.050
C 0.634 0.527 -0.816
C 1.296 0.414 0.407
C 2.503 -0.274 0.480
C 3.053 -0.853 -0.656
C 2.380 -0.734 -1.869
Br 3.120 -1.529 -3.413
C 1.182 -0.051 -1.964
H -3.148 -2.193 0.740
H -1.808 -1.903 1.886
H -3.392 -1.166 2.182
H -0.726 2.458 0.840
H -2.266 2.252 -0.018
H 0.884 0.853 1.304
H 3.018 -0.361 1.425
H 3.988 -1.391 -0.608
H 0.658 0.046 -2.904

Rotational constants (GHz): 1.077, 0.225, 0.216

## COC(=O)CC(=O)c1cccc(C(C)C)c1, C13H16O3

32
COC(=O)CC(=O)c1cccc(C(C)C)c1
C -0.432 -0.946 -3.644
O -1.459 -0.510 -2.744
C -1.260 0.705 -2.220
O -0.316 1.406 -2.486
C -2.370 1.063 -1.263
C -2.659 -0.027 -0.239
O -3.774 -0.495 -0.147
C -1.545 -0.486 0.639
C -1.753 -1.604 1.451
C -0.725 -2.065 2.255
C 0.511 -1.418 2.253
C 0.735 -0.299 1.456
C 2.072 0.403 1.445
C 2.685 0.404 0.045
C 1.952 1.828 1.983
C -0.311 0.160 0.653
H 0.527 -0.970 -3.131
H -0.366 -0.273 -4.494
H -0.725 -1.940 -3.959
H -2.095 1.992 -0.769
H -3.288 1.215 -1.827
H -2.717 -2.092 1.428
H -0.877 -2.932 2.882
H 1.312 -1.790 2.878
H 2.736 -0.156 2.108
H 3.667 0.876 0.059
H 2.796 -0.611 -0.335
H 2.058 0.959 -0.655
H 1.539 1.835 2.991
H 1.300 2.427 1.347
H 2.929 2.311 2.007
H -0.146 1.031 0.033

Rotational constants (GHz): 0.646, 0.426, 0.318

## COC(=O)CC(=O)c1cccc(C=O)c1, C11H10O4

25
COC(=O)CC(=O)c1cccc(C=O)c1
C 2.472 1.756 -2.057
O 1.158 1.960 -1.519
C 0.177 1.357 -2.199
O 0.349 0.697 -3.191
C -1.161 1.626 -1.553
C -1.158 1.363 -0.055
O -1.426 2.250 0.726
C -0.829 -0.011 0.426
C -0.680 -1.094 -0.440
C -0.379 -2.361 0.061
C -0.222 -2.550 1.423
C -0.371 -1.467 2.295
C -0.201 -1.651 3.754
O 0.085 -2.705 4.274
C -0.676 -0.208 1.800
H 2.703 0.694 -2.084
H 3.143 2.280 -1.388
H 2.532 2.162 -3.063
H -1.904 1.008 -2.053
H -1.415 2.675 -1.687
H -0.793 -0.965 -1.508
H -0.268 -3.192 -0.620
H 0.016 -3.520 1.836
H -0.354 -0.742 4.361
H -0.798 0.638 2.464

Rotational constants (GHz): 1.131, 0.324, 0.303

## COC(=O)CC(=O)c1cccc(CN)c1, C11H13NO3

28
COC(=O)CC(=O)c1cccc(CN)c1
C -2.923 1.798 2.451
O -2.312 0.512 2.296
C -2.855 -0.252 1.341
O -3.790 0.085 0.661
C -2.146 -1.581 1.253
C -0.631 -1.444 1.199
O 0.054 -1.914 2.081
C -0.026 -0.736 0.036
C -0.788 -0.297 -1.045
C -0.164 0.347 -2.111
C 1.207 0.552 -2.098
C 1.981 0.119 -1.017
C 3.468 0.363 -1.002
N 4.061 0.011 -2.292
C 1.357 -0.526 0.039
H -3.970 1.686 2.720
H -2.850 2.361 1.524
H -2.371 2.287 3.244
H -2.524 -2.102 0.376
H -2.377 -2.160 2.145
H -1.857 -0.449 -1.071
H -0.753 0.685 -2.952
H 1.698 1.039 -2.929
H 3.654 1.426 -0.838
H 3.901 -0.173 -0.152
H 5.047 0.234 -2.297
H 3.982 -0.986 -2.447
H 1.927 -0.884 0.886

Rotational constants (GHz): 1.188, 0.309, 0.288

## COC(=O)CC(=O)c1cccc(CO)c1, C11H12O4

27
COC(=O)CC(=O)c1cccc(CO)c1
C 2.780 -2.334 1.496
O 1.368 -2.134 1.639
C 0.621 -2.774 0.732
O 1.071 -3.478 -0.135
C -0.847 -2.498 0.954
C -1.157 -1.022 1.151
O -1.636 -0.633 2.194
C -0.873 -0.081 0.030
C -0.401 -0.514 -1.208
C -0.149 0.415 -2.216
C -0.373 1.765 -1.993
C -0.853 2.210 -0.756
C -1.099 3.678 -0.530
O 0.025 4.479 -0.862
C -1.095 1.283 0.245
H 3.108 -1.984 0.520
H 3.022 -3.388 1.599
H 3.237 -1.753 2.288
H -1.391 -2.900 0.102
H -1.166 -3.010 1.860
H -0.222 -1.563 -1.400
H 0.218 0.078 -3.175
H -0.172 2.488 -2.771
H -1.901 4.029 -1.178
H -1.411 3.842 0.505
H 0.757 4.203 -0.307
H -1.460 1.596 1.215

Rotational constants (GHz): 1.071, 0.316, 0.300

## COC(=O)CC(=O)c1cccc(NC(C)=O)c1, C12H13NO4

30
COC(=O)CC(=O)c1cccc(NC(C)=O)c1
C 1.096 1.323 -4.148
O 0.529 1.980 -3.008
C -0.809 1.981 -2.975
O -1.505 1.499 -3.830
C -1.312 2.675 -1.731
C -0.590 2.231 -0.469
O 0.040 3.030 0.190
C -0.691 0.799 -0.065
C -1.498 -0.117 -0.742
C -1.540 -1.435 -0.304
C -0.798 -1.859 0.791
C 0.010 -0.938 1.468
N 0.795 -1.272 2.582
C 0.916 -2.484 3.213
C 1.805 -2.447 4.434
O 0.349 -3.495 2.851
C 0.055 0.384 1.034
H 0.787 0.281 -4.169
H 0.774 1.811 -5.063
H 2.170 1.403 -4.024
H -2.380 2.487 -1.656
H -1.140 3.745 -1.834
H -2.088 0.180 -1.597
H -2.163 -2.150 -0.821
H -0.834 -2.881 1.125
H 1.321 -0.512 2.977
H 2.665 -1.793 4.300
H 2.140 -3.457 4.645
H 1.227 -2.087 5.285
H 0.671 1.117 1.540

Rotational constants (GHz): 1.016, 0.209, 0.198